# Bonds broken and formed (computed, isolated molecules, 298.15 K, bond dissociation enthalpies in kcal/mol, ±0.6 kcal/mol)

COC(=O)c1ccc([N+](=O)[O-])c(C(C)C)c1 + N → COC(=O)c1ccc(N)c(C(C)C)c1 + O=[NH+][O-]
Broken: C-N in COC(=O)c1ccc([N+](=O)[O-])c(C(C)C)c1 69.3, N-H in N 107.2
Formed: C-N in COC(=O)c1ccc(N)c(C(C)C)c1 104.2, N-H in O=[NH+][O-] 70.4
ΔH = 176.5 - 174.6 = 1.9 kcal/mol